Conformers, computed (isolated molecules, atoms numbered as in the SMILES, hydrogens last, ±0.004 eV)

**CN(Cc1ccc(C#N)cc1)N=O**

conformer: shape | relative energy (eV)
1: C1-N2-C3-C4 -63°; N2-C3-C4-C5 -48°; C1-N2-N12-O13 -3° | 0.000
2: C1-N2-C3-C4 -77°; N2-C3-C4-C5 -53°; C1-N2-N12-O13 176° | 0.004
3: C1-N2-C3-C4 -79°; N2-C3-C4-C5 -72°; C1-N2-N12-O13 175° | 0.006
4: C1-N2-C3-C4 -154°; N2-C3-C4-C5 -114°; C1-N2-N12-O13 7° | 0.162

**CN(Cc1ccco1)N=O**

1: C1-N2-C3-C4 -86°; N2-C3-C4-C5 -93°; C1-N2-N9-O10 173° | 0.000
2: C1-N2-C3-C4 58°; N2-C3-C4-C5 -116°; C1-N2-N9-O10 1° | 0.004
3: C1-N2-C3-C4 -57°; N2-C3-C4-C5 118°; C1-N2-N9-O10 -4° | 0.006
4: C1-N2-C3-C4 -63°; N2-C3-C4-C5 -92°; C1-N2-N9-O10 -3° | 0.007
5: C1-N2-C3-C4 47°; N2-C3-C4-C5 -116°; C1-N2-N9-O10 178° | 0.030

**COc1ccc(CN(C)N=O)cc1**

1: C1-O2-C3-C4 179°; C5-C6-C7-N8 -56°; C6-C7-N8-C9 -61°; C7-N8-N10-O11 -176° | 0.000
2: C1-O2-C3-C4 179°; C5-C6-C7-N8 -123°; C6-C7-N8-C9 62°; C7-N8-N10-O11 176° | 0.002
3: C1-O2-C3-C4 1°; C5-C6-C7-N8 -62°; C6-C7-N8-C9 -72°; C7-N8-N10-O11 1° | 0.022
4: C1-O2-C3-C4 180°; C5-C6-C7-N8 -73°; C6-C7-N8-C9 -74°; C7-N8-N10-O11 1° | 0.022

**Cc1ccc(CN(C)N=O)cc1**

1: C4-C5-C6-N7 -53°; C5-C6-N7-C8 -61°; C6-N7-N9-O10 -175° | 0.000
2: C4-C5-C6-N7 -54°; C5-C6-N7-C8 -61°; C6-N7-N9-O10 -177° | 0.001
3: C4-C5-C6-N7 121°; C5-C6-N7-C8 -73°; C6-N7-N9-O10 0° | 0.021
4: C4-C5-C6-N7 -71°; C5-C6-N7-C8 -75°; C6-N7-N9-O10 1° | 0.022
5: C4-C5-C6-N7 57°; C5-C6-N7-C8 73°; C6-N7-N9-O10 0° | 0.023